**Geometry and vibrations, calculated (gas phase, Å, at the energy minimum)**

C(=N\c1cccc2cn[nH]c12)/C1CCCCC1, C14H17N3

Vibrational wavenumbers, cm⁻¹: 23, 46, 60, 93, 150, 189, 207, 232, 233, 256, 307, 355, 382, 426, 442, 450, 472, 501, 534, 563, 600, 616, 648, 680, 753, 776, 789, 801, 813, 860, 862, 869, 885, 904, 908, 935, 953, 972, 980, 988, 1045, 1052, 1069, 1076, 1092, 1104, 1108, 1131, 1173, 1187, 1217, 1232, 1265, 1275, 1290, 1296, 1299, 1320, 1338, 1345, 1361, 1369, 1376, 1387, 1388, 1398, 1414, 1415, 1464, 1485, 1491, 1492, 1497, 1498, 1510, 1547, 1631, 1669, 1699, 2984, 3015, 3016, 3017, 3020, 3024, 3040, 3067, 3077, 3078, 3082, 3090, 3180, 3193, 3207, 3254, 3694
Zero-point energy: 763.0 kJ/mol
Entropy at 298.15 K (vibrations below 60 cm^-1 counted as 60): 496.2 J/(mol K)
Rotational constants (GHz): 1.190, 0.210, 0.182

34
C14H17N3
C -0.319 0.181 -0.702
N -0.404 0.070 0.564
C -1.259 0.952 1.252
C -1.380 2.307 1.002
C -2.237 3.127 1.770
C -2.989 2.616 2.806
C -2.872 1.245 3.093
C -3.419 0.337 4.045
N -2.941 -0.882 3.880
N -2.095 -0.809 2.828
C -2.009 0.448 2.326
C 0.619 -0.637 -1.528
C 1.596 0.298 -2.256
C 2.542 -0.491 -3.154
C 3.291 -1.556 -2.360
C 2.319 -2.480 -1.635
C 1.374 -1.693 -0.733
H -0.930 0.913 -1.244
H -0.779 2.752 0.220
H -2.290 4.181 1.537
H -3.638 3.255 3.388
H -4.129 0.527 4.832
H -1.574 -1.616 2.544
H 0.016 -1.135 -2.299
H 2.175 0.845 -1.506
H 1.043 1.038 -2.838
H 3.244 0.187 -3.642
H 1.963 -0.973 -3.947
H 3.941 -2.131 -3.021
H 3.936 -1.066 -1.625
H 1.734 -3.036 -2.374
H 2.866 -3.218 -1.047
H 1.940 -1.198 0.059
H 0.667 -2.359 -0.237

C(=N/c1cccc2cnc(COc3c[nH]cn3)cc12)/c1ncno1, C16H12N6O2

Vibrational wavenumbers, cm⁻¹: 10, 30, 38, 51, 58, 77, 87, 116, 161, 165, 189, 226, 254, 274, 308, 321, 360, 417, 425, 462, 489, 496, 509, 517, 537, 579, 609, 613, 648, 652, 665, 670, 692, 726, 732, 733, 747, 764, 805, 821, 846, 882, 890, 914, 925, 931, 940, 944, 946, 953, 970, 978, 984, 1027, 1049, 1058, 1078, 1085, 1102, 1153, 1164, 1191, 1205, 1211, 1227, 1251, 1267, 1278, 1288, 1300, 1331, 1337, 1357, 1363, 1403, 1419, 1426, 1474, 1479, 1489, 1494, 1495, 1520, 1525, 1611, 1616, 1622, 1636, 1671, 1701, 3074, 3127, 3146, 3146, 3182, 3193, 3207, 3215, 3273, 3275, 3295, 3682
Zero-point energy: 704.9 kJ/mol
Entropy at 298.15 K (vibrations below 60 cm^-1 counted as 60): 586.3 J/(mol K)
Rotational constants (GHz): 0.361, 0.244, 0.177

36
C16H12N6O2
C -0.895 -2.354 0.516
N 0.169 -2.701 -0.086
C 0.628 -2.018 -1.235
C 0.589 -2.646 -2.456
C 1.070 -1.999 -3.613
C 1.615 -0.744 -3.531
C 1.702 -0.099 -2.276
C 2.257 1.198 -2.131
N 2.338 1.848 -0.996
C 1.872 1.225 0.121
C 2.004 2.041 1.376
O 1.467 1.388 2.518
C 0.121 1.415 2.625
C -0.613 0.666 3.508
N -1.917 1.064 3.280
C -1.900 1.982 2.293
N -0.675 2.222 1.868
C 1.333 -0.033 0.113
C 1.216 -0.729 -1.110
C -1.844 -1.300 0.128
N -1.916 -0.566 -0.939
C -3.046 0.167 -0.693
N -3.641 -0.088 0.438
O -2.840 -1.080 1.001
H -1.174 -2.895 1.415
H 0.166 -3.639 -2.522
H 1.004 -2.505 -4.565
H 1.986 -0.239 -4.413
H 2.640 1.703 -3.012
H 1.525 3.007 1.223
H 3.057 2.200 1.599
H -0.335 -0.046 4.260
H -2.736 0.690 3.721
H -2.795 2.435 1.908
H 1.001 -0.478 1.039
H -3.432 0.908 -1.371

C(=N\c1cccc2cnc(COc3c[nH]cn3)cc12)/c1ncno1, C16H12N6O2

Vibrational wavenumbers, cm⁻¹: 22, 29, 39, 41, 56, 64, 96, 105, 129, 176, 192, 216, 249, 263, 302, 317, 361, 378, 417, 436, 468, 501, 513, 538, 551, 573, 584, 623, 649, 658, 672, 681, 685, 729, 741, 749, 752, 766, 813, 815, 842, 890, 906, 918, 926, 936, 943, 944, 952, 973, 973, 978, 986, 1019, 1048, 1061, 1079, 1090, 1103, 1154, 1164, 1183, 1210, 1220, 1250, 1269, 1270, 1284, 1310, 1326, 1333, 1346, 1354, 1358, 1361, 1402, 1421, 1471, 1480, 1487, 1496, 1509, 1520, 1523, 1599, 1616, 1620, 1630, 1671, 1690, 3066, 3089, 3133, 3148, 3180, 3186, 3206, 3237, 3266, 3274, 3299, 3659
Zero-point energy: 704.5 kJ/mol
Entropy at 298.15 K (vibrations below 60 cm^-1 counted as 60): 593.0 J/(mol K)
Rotational constants (GHz): 0.307, 0.216, 0.133

36
C16H12N6O2
C -0.371 0.701 -2.496
N 0.012 1.078 -1.344
C -0.873 1.803 -0.528
C -1.693 2.814 -0.974
C -2.568 3.469 -0.080
C -2.634 3.090 1.237
C -1.793 2.059 1.719
C -1.821 1.600 3.061
N -1.052 0.647 3.532
C -0.152 0.074 2.684
C 0.688 -1.010 3.304
O 1.874 -1.284 2.569
C 1.727 -2.036 1.454
C 2.572 -2.011 0.377
N 2.030 -2.928 -0.499
C 0.913 -3.427 0.072
N 0.699 -2.910 1.267
C -0.032 0.434 1.367
C -0.879 1.434 0.848
C 0.506 -0.149 -3.297
N 0.271 -0.587 -4.499
C 1.354 -1.398 -4.711
N 2.195 -1.467 -3.717
O 1.633 -0.620 -2.760
H -1.350 0.907 -2.930
H -1.652 3.121 -2.011
H -3.195 4.269 -0.448
H -3.320 3.577 1.918
H -2.519 2.053 3.757
H 1.017 -0.682 4.287
H 0.092 -1.917 3.415
H 3.454 -1.441 0.161
H 2.365 -3.117 -1.427
H 0.291 -4.161 -0.409
H 0.691 -0.035 0.720
H 1.520 -1.950 -5.620

C(=N/c1cccc2cnccc12)/n1cnnn1, C11H8N6

Vibrational wavenumbers, cm⁻¹: 15, 52, 56, 124, 137, 173, 228, 250, 277, 390, 413, 472, 482, 490, 524, 575, 612, 616, 664, 669, 720, 729, 770, 806, 808, 841, 855, 873, 884, 921, 954, 956, 961, 989, 995, 1017, 1054, 1056, 1095, 1103, 1156, 1175, 1196, 1224, 1238, 1256, 1296, 1340, 1347, 1391, 1408, 1416, 1456, 1462, 1490, 1498, 1529, 1618, 1628, 1664, 1742, 3152, 3187, 3190, 3195, 3196, 3209, 3210, 3304
Zero-point energy: 483.2 kJ/mol
Entropy at 298.15 K (vibrations below 60 cm^-1 counted as 60): 466.3 J/(mol K)
Rotational constants (GHz): 0.814, 0.363, 0.325

25
C11H8N6
C 0.450 -2.391 -0.982
N 0.858 -1.319 -1.504
C 0.944 -0.116 -0.770
C 2.129 0.257 -0.183
C 2.225 1.474 0.527
C 1.144 2.311 0.626
C -0.077 1.956 0.006
C -1.226 2.786 0.071
N -2.382 2.499 -0.478
C -2.474 1.324 -1.157
C -1.439 0.437 -1.296
C -0.190 0.739 -0.704
N 0.027 -2.613 0.348
C -0.084 -1.858 1.469
N -0.542 -2.602 2.439
N -0.719 -3.849 1.900
N -0.387 -3.870 0.668
H 0.384 -3.304 -1.559
H 2.987 -0.395 -0.264
H 3.164 1.738 0.991
H 1.210 3.244 1.168
H -1.160 3.726 0.608
H -3.438 1.117 -1.599
H -1.574 -0.475 -1.859
H 0.172 -0.817 1.534

C(=N\c1cccc2cnccc12)/n1cnnn1, C11H8N6

Vibrational wavenumbers, cm⁻¹: 38, 51, 62, 121, 147, 178, 199, 252, 273, 344, 395, 431, 472, 482, 526, 557, 589, 625, 658, 668, 720, 746, 768, 807, 818, 846, 868, 886, 902, 921, 954, 955, 973, 988, 996, 1024, 1053, 1060, 1098, 1110, 1172, 1196, 1200, 1216, 1239, 1267, 1299, 1319, 1351, 1376, 1410, 1419, 1459, 1474, 1490, 1512, 1533, 1619, 1625, 1668, 1714, 3134, 3151, 3182, 3189, 3190, 3209, 3217, 3304
Zero-point energy: 482.7 kJ/mol
Entropy at 298.15 K (vibrations below 60 cm^-1 counted as 60): 470.7 J/(mol K)
Rotational constants (GHz): 1.169, 0.235, 0.201

25
C11H8N6
C 1.414 0.872 -1.406
N 0.470 0.948 -0.572
C -0.368 -0.178 -0.429
C -0.892 -0.844 -1.512
C -1.760 -1.944 -1.334
C -2.097 -2.362 -0.074
C -1.582 -1.683 1.055
C -1.907 -2.071 2.381
N -1.462 -1.473 3.459
C -0.635 -0.408 3.282
C -0.244 0.064 2.056
C -0.720 -0.577 0.891
N 2.226 1.989 -1.637
C 2.185 3.240 -1.135
N 3.162 3.934 -1.655
N 3.815 3.077 -2.501
N 3.268 1.918 -2.498
H 1.704 0.006 -1.996
H -0.661 -0.501 -2.512
H -2.160 -2.445 -2.203
H -2.761 -3.203 0.073
H -2.569 -2.918 2.528
H -0.289 0.067 4.189
H 0.414 0.916 1.977
H 1.451 3.575 -0.427

C(=N\c1cccc2cnncc12)/N1CC[C@H]2CCCO[C@H]21, C16H18N4O

Vibrational wavenumbers, cm⁻¹: 20, 26, 52, 73, 115, 128, 161, 172, 185, 200, 217, 296, 300, 327, 351, 379, 414, 431, 454, 459, 482, 510, 525, 556, 587, 598, 613, 666, 688, 740, 771, 811, 817, 823, 846, 873, 884, 899, 901, 908, 918, 934, 938, 951, 965, 972, 990, 995, 999, 1024, 1056, 1072, 1082, 1097, 1110, 1134, 1164, 1181, 1205, 1214, 1222, 1241, 1257, 1264, 1279, 1290, 1301, 1309, 1313, 1318, 1336, 1355, 1366, 1370, 1378, 1388, 1400, 1405, 1408, 1414, 1444, 1458, 1486, 1495, 1496, 1500, 1510, 1512, 1531, 1597, 1631, 1655, 1689, 2980, 3007, 3027, 3043, 3045, 3048, 3071, 3072, 3079, 3098, 3104, 3116, 3128, 3161, 3179, 3189, 3197, 3202
Zero-point energy: 853.1 kJ/mol
Entropy at 298.15 K (vibrations below 60 cm^-1 counted as 60): 546.4 J/(mol K)
Rotational constants (GHz): 0.862, 0.132, 0.118

39
C16H18N4O
C -0.327 -0.104 -0.020
N -0.931 0.516 -0.968
C -2.327 0.541 -0.920
C -3.046 0.812 0.231
C -4.455 0.842 0.222
C -5.162 0.619 -0.934
C -4.451 0.369 -2.126
C -5.075 0.141 -3.382
N -4.441 -0.091 -4.502
N -3.073 -0.120 -4.501
C -2.429 0.081 -3.378
C -3.049 0.335 -2.127
N 1.015 -0.136 0.072
C 1.896 0.619 -0.816
C 3.261 0.480 -0.140
C 3.144 -0.842 0.622
C 4.171 -1.097 1.721
C 3.896 -0.258 2.964
C 2.437 -0.392 3.354
O 1.601 0.060 2.297
C 1.711 -0.768 1.147
H -0.848 -0.664 0.759
H -2.514 1.030 1.148
H -4.979 1.056 1.144
H -6.242 0.644 -0.946
H -6.156 0.154 -3.454
H -1.350 0.054 -3.441
H 1.550 1.647 -0.906
H 1.881 0.174 -1.812
H 4.079 0.475 -0.857
H 3.418 1.302 0.558
H 3.177 -1.660 -0.102
H 5.175 -0.912 1.337
H 4.131 -2.153 1.999
H 4.111 0.796 2.780
H 4.533 -0.583 3.788
H 2.200 -1.437 3.594
H 2.187 0.221 4.216
H 1.283 -1.751 1.378